# Heats of reaction, calculated (gas phase, 298.15 K, machine-learned potential, ±0.04 eV)

reaction: type; heat of reaction (eV); ΔG (eV)
- CC(=O)Nc1ccccc1C(C)(C)C + O[N+](=O)[O-] (nitric acid) ⇌ CC(=O)Nc1cccc([N+](=O)[O-])c1C(C)(C)C + O (water): nitration of the aromatic ring with nitric acid; -0.926; -0.857
- CC(=O)Nc1ccccc1C(C)(C)C + ClCl (chlorine) ⇌ CC(=O)Nc1ccccc1C(C)(C)CCl + Cl (hydrogen chloride): chlorination of a saturated carbon; -1.274; -1.220
- CC(=O)Nc1ccccc1C(C)(C)C + ClCl (chlorine) ⇌ CC(=O)Nc1ccc(Cl)cc1C(C)(C)C + Cl (hydrogen chloride): chlorination of the aromatic ring; -1.287; -1.265
- CC(=O)Nc1ccccc1C(C)(C)C + ClCl (chlorine) ⇌ CC(=O)Nc1cccc(Cl)c1C(C)(C)C + Cl (hydrogen chloride): chlorination of the aromatic ring; -0.886; -0.838